**Vibrations, computed (gas phase, harmonic)**

CC(=O)[C@H]1C=C1Oc1ccccc1, C11H10O2

Harmonic vibrations (cm^-1): 18, 36, 53, 111, 134, 150, 242, 253, 339, 363, 414, 417, 500, 511, 538, 576, 619, 646, 667, 698, 764, 772, 805, 817, 834, 910, 980, 982, 1003, 1009, 1018, 1036, 1042, 1062, 1076, 1102, 1173, 1186, 1223, 1256, 1279, 1331, 1338, 1354, 1395, 1470, 1482, 1494, 1529, 1642, 1652, 1762, 1866, 3045, 3109, 3114, 3167, 3190, 3198, 3210, 3217, 3243, 3310
Zero-point energy: 4.881 eV
Entropy at 298.15 K (vibrations below 60 cm^-1 counted as 60): 454.9 J/(mol K)
Rotational constants (GHz): 2.441, 0.361, 0.347

CCO[C@H]1CCCS[C@H]2CCC[C@H]2C1, C12H22OS

Harmonic vibrations (cm^-1): 18, 45, 72, 92, 121, 141, 192, 196, 216, 230, 255, 289, 295, 318, 352, 394, 453, 501, 520, 594, 609, 646, 670, 724, 798, 817, 823, 833, 839, 872, 897, 921, 931, 956, 964, 997, 1018, 1043, 1053, 1060, 1086, 1102, 1119, 1135, 1146, 1155, 1173, 1185, 1189, 1204, 1216, 1246, 1253, 1277, 1278, 1282, 1294, 1308, 1326, 1330, 1336, 1348, 1353, 1361, 1378, 1383, 1394, 1407, 1418, 1443, 1462, 1485, 1491, 1492, 1493, 1500, 1504, 1508, 1518, 1533, 2963, 2986, 2995, 3020, 3028, 3034, 3035, 3041, 3050, 3052, 3055, 3063, 3082, 3084, 3088, 3093, 3094, 3098, 3109, 3117, 3129, 3137
Zero-point energy: 8.879 eV
Entropy at 298.15 K (vibrations below 60 cm^-1 counted as 60): 503.6 J/(mol K)
Rotational constants (GHz): 1.081, 0.362, 0.300